Geometry and vibrations, calculated (gas phase, Å, at the energy minimum)

**COc1ccc(-c2cc(C(=O)O)on2)cc1, C11H9NO4**

25
COc1ccc(-c2cc(C(=O)O)on2)cc1 C11H9NO4
O -2.54 -0.63 -4.77
C 0.87 0.13 2.67
H -1.52 -0.62 0.40
C -0.64 0.02 -3.55
C 1.86 0.59 1.80
H -1.13 -0.66 2.81
C 0.19 -0.29 4.90
H -0.70 0.32 4.83
H 2.80 0.92 2.22
O 0.61 0.50 -3.64
C -0.35 -0.30 2.16
C 0.42 0.17 -0.09
H 2.41 0.96 -0.23
C -0.98 -0.20 -2.26
C 1.64 0.61 0.44
O -0.75 0.15 -5.88
O 1.18 0.16 3.99
N 1.13 0.61 -2.36
H -1.92 -0.58 -1.90
H -1.34 -0.03 -6.63
H 0.63 -0.20 5.88
C 0.18 0.19 -1.54
C -0.56 -0.28 0.78
C -1.42 -0.20 -4.78
H -0.06 -1.34 4.71

Harmonic vibrations (cm^-1): 11, 44, 70, 76, 103, 149, 181, 233, 239, 272, 279, 393, 419, 421, 436, 501, 531, 535, 562, 623, 646, 649, 689, 712, 742, 781, 814, 823, 847, 859, 950, 964, 968, 992, 1006, 1031, 1067, 1082, 1134, 1152, 1183, 1199, 1207, 1214, 1290, 1294, 1331, 1343, 1390, 1425, 1473, 1482, 1495, 1508, 1517, 1574, 1625, 1652, 1668, 1807, 3024, 3094, 3162, 3189, 3201, 3215, 3225, 3288, 3771
Zero-point energy: 5.073 eV
Entropy at 298.15 K (vibrations below 60 cm^-1 counted as 60): 490.4 J/(mol K)
Rotational constants (GHz): 2.107, 0.197, 0.181

**N[C@@H](COc1nnn[nH]1)C(F)F, C4H7F2N5O**

19
N[C@@H](COc1nnn[nH]1)C(F)F C4H7F2N5O
F -1.61 2.04 -1.22
N 1.71 -0.04 2.48
H 1.15 -0.78 -1.74
C -0.78 -0.15 -1.51
C 0.57 -0.28 1.82
H 0.35 1.74 -1.37
H 0.28 -0.78 -3.13
H 2.60 0.28 2.14
H -1.59 0.15 0.48
N -0.35 -0.69 2.66
H -1.75 -0.41 -1.92
N 1.50 -0.31 3.79
C -0.59 1.34 -1.76
N 0.24 -0.97 -2.14
H -1.02 -1.50 0.14
O 0.46 -0.10 0.51
C -0.83 -0.44 -0.03
N 0.28 -0.69 3.88
F -0.61 1.56 -3.10

Harmonic vibrations (cm^-1): 31, 45, 71, 117, 143, 193, 238, 297, 333, 350, 408, 470, 494, 507, 548, 633, 718, 745, 808, 862, 917, 952, 987, 1035, 1046, 1075, 1117, 1128, 1140, 1159, 1173, 1230, 1284, 1293, 1325, 1385, 1388, 1404, 1432, 1447, 1493, 1509, 1640, 1665, 3066, 3090, 3106, 3152, 3517, 3607, 3681
Zero-point energy: 3.810 eV
Entropy at 298.15 K (vibrations below 60 cm^-1 counted as 60): 440.5 J/(mol K)
Rotational constants (GHz): 2.358, 0.418, 0.401

**CC(C)c1nncc2cc([Si](C)(C)C)ncc12, C13H19N3Si**

36
CC(C)c1nncc2cc([Si](C)(C)C)ncc12 C13H19N3Si
H 0.40 2.09 -3.05
C 2.04 -2.67 -1.48
C -1.10 1.96 3.51
H 1.25 -3.20 -0.94
N 1.86 -0.84 -3.03
H 3.61 -3.45 -0.21
H 4.02 -1.95 -1.04
C -0.98 0.92 0.68
C 3.22 -2.48 -0.52
H -0.21 2.59 3.38
H -4.20 0.72 1.28
C -0.61 1.44 -0.55
H -3.33 -0.22 2.49
C 2.45 -3.50 -2.68
H -3.07 3.43 0.32
N -0.57 -0.32 1.09
H -3.13 4.05 1.97
H 0.50 -2.00 0.67
C 0.22 0.68 -1.39
H -1.62 4.10 1.07
H 3.27 -3.04 -3.21
Si -2.07 1.82 1.93
N 1.46 0.40 -3.44
C -3.60 0.79 2.20
C 0.65 -0.58 -0.97
C -2.51 3.50 1.26
C 1.49 -1.32 -1.86
H -4.23 1.22 2.98
H -1.71 2.40 4.31
H 1.63 -3.61 -3.39
H -0.94 2.42 -0.86
H -0.77 0.98 3.84
C 0.20 -1.03 0.30
H 2.95 -1.92 0.36
H 2.76 -4.49 -2.35
C 0.68 1.11 -2.67

Harmonic vibrations (cm^-1): 27, 38, 65, 81, 100, 142, 151, 152, 166, 175, 176, 186, 198, 204, 227, 257, 269, 276, 290, 329, 360, 392, 433, 474, 489, 514, 582, 619, 635, 658, 680, 704, 705, 720, 738, 768, 775, 825, 849, 866, 868, 875, 891, 893, 937, 939, 947, 957, 981, 991, 1041, 1113, 1126, 1146, 1204, 1214, 1286, 1287, 1294, 1296, 1309, 1337, 1349, 1362, 1374, 1395, 1406, 1426, 1441, 1456, 1462, 1462, 1468, 1471, 1479, 1485, 1491, 1496, 1507, 1520, 1577, 1617, 1649, 3027, 3030, 3030, 3034, 3038, 3047, 3110, 3110, 3112, 3114, 3114, 3117, 3120, 3121, 3123, 3140, 3168, 3172, 3175
Zero-point energy: 8.060 eV
Entropy at 298.15 K (vibrations below 60 cm^-1 counted as 60): 580.9 J/(mol K)
Rotational constants (GHz): 0.919, 0.218, 0.192

**CO[C@@H]1C[C@@]2(OC(F)(F)F)CCC[C@H]2N1, C9H14F3NO2**

29
CO[C@@H]1C[C@@]2(OC(F)(F)F)CCC[C@H]2N1 C9H14F3NO2
H -0.75 1.07 1.93
H 2.42 2.22 0.22
H -1.27 -1.35 -0.72
H 1.70 0.19 -0.77
C -0.32 0.48 -0.05
H 2.04 1.53 1.80
C 0.37 2.59 0.90
H 0.37 3.25 1.76
N 1.27 -0.73 1.12
O -0.47 0.91 -1.42
H -1.62 -0.94 0.96
H 0.16 -2.47 1.41
H -1.75 1.94 0.77
C 0.38 -1.73 0.63
H 0.89 -4.08 -1.60
C -1.66 1.36 -1.84
H -0.70 -3.39 -1.21
C 0.31 -3.60 -0.82
C 1.64 1.73 0.81
C -0.75 1.55 0.96
F -1.87 2.65 -1.55
F -2.69 0.68 -1.31
H 2.21 -1.08 1.24
C -0.85 -0.93 0.19
F -1.72 1.24 -3.16
O 0.99 -2.41 -0.47
C 1.20 0.40 0.18
H 0.22 -4.27 0.04
H 0.25 3.20 0.00

Harmonic vibrations (cm^-1): 28, 61, 91, 101, 124, 144, 178, 199, 219, 300, 315, 346, 378, 390, 433, 463, 495, 542, 574, 627, 648, 664, 696, 743, 782, 819, 844, 862, 872, 912, 943, 955, 992, 1000, 1014, 1045, 1087, 1114, 1130, 1147, 1161, 1168, 1186, 1188, 1209, 1226, 1233, 1246, 1261, 1275, 1290, 1324, 1330, 1338, 1343, 1361, 1377, 1383, 1401, 1456, 1478, 1482, 1489, 1495, 1503, 1514, 1518, 2997, 3022, 3048, 3054, 3062, 3063, 3070, 3083, 3110, 3124, 3135, 3143, 3146, 3551
Zero-point energy: 6.454 eV
Entropy at 298.15 K (vibrations below 60 cm^-1 counted as 60): 485.3 J/(mol K)
Rotational constants (GHz): 0.836, 0.502, 0.366

**CO[C@@H]1C[C@]2(OC(F)(F)F)CCC[C@@H]2N1, C9H14F3NO2**

29
CO[C@@H]1C[C@]2(OC(F)(F)F)CCC[C@@H]2N1 C9H14F3NO2
O -1.21 1.80 0.41
H 0.74 -2.56 1.23
C 0.04 -1.75 1.46
H -0.58 -2.08 2.30
F 0.08 -3.48 -1.74
H 0.21 0.72 -2.34
H -2.07 2.93 1.85
N 1.16 1.45 0.06
C 0.80 -0.46 1.75
C 0.42 -2.32 -2.33
H 0.12 0.27 2.19
C -0.12 1.76 -0.50
H 1.45 2.05 0.83
H -1.23 -2.22 -0.28
H -0.08 2.72 -1.02
C -0.36 0.58 -1.43
F -0.71 -1.83 -2.87
H -1.07 3.85 0.71
O 1.02 -1.47 -1.50
H -0.31 2.86 1.97
H 1.65 -0.59 2.41
C 1.23 0.02 0.35
C 0.22 -0.60 -0.65
C -0.77 -1.38 0.23
C -1.15 2.92 1.27
H 2.23 -0.35 0.12
H -1.56 -0.68 0.51
F 1.25 -2.61 -3.32
H -1.41 0.46 -1.67

Harmonic vibrations (cm^-1): 51, 63, 76, 93, 128, 164, 195, 227, 240, 248, 310, 363, 403, 424, 437, 457, 491, 543, 552, 592, 633, 669, 682, 718, 760, 805, 855, 862, 892, 916, 936, 941, 989, 1005, 1013, 1037, 1060, 1108, 1121, 1150, 1158, 1178, 1184, 1189, 1206, 1213, 1222, 1239, 1247, 1291, 1294, 1319, 1329, 1337, 1343, 1367, 1373, 1388, 1396, 1459, 1478, 1480, 1490, 1498, 1503, 1512, 1519, 2993, 3034, 3049, 3051, 3054, 3074, 3075, 3091, 3108, 3116, 3139, 3147, 3154, 3579
Zero-point energy: 6.452 eV
Entropy at 298.15 K (vibrations below 60 cm^-1 counted as 60): 484.0 J/(mol K)
Rotational constants (GHz): 1.167, 0.403, 0.363

**CO[C@@H]1C[C@]2(OC(F)(F)F)CCC[C@H]2N1, C9H14F3NO2**

29
CO[C@@H]1C[C@]2(OC(F)(F)F)CCC[C@H]2N1 C9H14F3NO2
F 1.92 -2.34 -1.27
H -0.93 -0.10 -2.45
N -0.18 0.85 1.33
C -2.11 -0.63 0.34
C 0.07 -0.46 -0.62
F 1.77 -3.24 0.68
H -1.92 -1.37 1.12
H 1.06 1.27 -1.44
O 1.15 2.62 0.45
H 1.20 4.44 1.33
H 2.05 3.17 2.24
H -2.98 -0.96 -1.65
C -0.79 -0.94 -1.77
C -2.13 -1.31 -1.06
C 1.10 1.24 0.71
H 1.91 0.98 1.40
H -0.38 -1.76 -2.34
C -0.94 0.31 0.21
C 1.17 3.40 1.63
H -3.04 -0.12 0.58
C 1.08 -2.64 -0.27
F 0.21 -3.54 -0.77
H -1.24 1.16 -0.41
H -0.01 0.12 2.00
O 0.47 -1.57 0.25
H 2.20 0.07 -0.81
H -2.23 -2.38 -0.97
H 0.27 3.22 2.23
C 1.22 0.53 -0.66

Harmonic vibrations (cm^-1): 44, 59, 90, 124, 126, 147, 192, 206, 217, 254, 304, 322, 382, 412, 458, 478, 536, 576, 593, 617, 626, 658, 709, 725, 772, 804, 823, 854, 864, 898, 958, 976, 990, 1003, 1012, 1033, 1040, 1095, 1138, 1152, 1178, 1184, 1185, 1190, 1203, 1215, 1234, 1252, 1261, 1278, 1283, 1309, 1328, 1334, 1355, 1360, 1367, 1390, 1398, 1463, 1478, 1488, 1494, 1496, 1507, 1522, 1525, 3007, 3022, 3023, 3071, 3074, 3081, 3086, 3090, 3118, 3134, 3145, 3148, 3158, 3527
Zero-point energy: 6.461 eV
Entropy at 298.15 K (vibrations below 60 cm^-1 counted as 60): 483.2 J/(mol K)
Rotational constants (GHz): 0.984, 0.437, 0.363